Calculated conformers (isolated molecules, atoms numbered as in the SMILES, hydrogens last, ±0.4 kJ/mol):

CC(=O)c1nc(NC(F)(F)F)nn1CCCc1nnc(N)o1:

conformer,shape,energy above the lowest (kJ/mol)
1,C1-C2-C4-N5 -11°; N5-C6-N7-C8 -30°; C6-N7-C8-F9 -169°; N12-N13-C14-C15 66°; N13-C14-C15-C16 73°,0.00
2,C1-C2-C4-N5 -10°; N5-C6-N7-C8 149°; C6-N7-C8-F9 -171°; N12-N13-C14-C15 96°; N13-C14-C15-C16 -56°,2.10
3,C1-C2-C4-N5 16°; N5-C6-N7-C8 29°; C6-N7-C8-F9 -70°; N12-N13-C14-C15 -60°; N13-C14-C15-C16 -51°,10.72
4,C1-C2-C4-N5 -6°; N5-C6-N7-C8 28°; C6-N7-C8-F9 50°; N12-N13-C14-C15 -96°; N13-C14-C15-C16 58°,15.44
5,C1-C2-C4-N5 4°; N5-C6-N7-C8 33°; C6-N7-C8-F9 169°; N12-N13-C14-C15 95°; N13-C14-C15-C16 -55°,15.59

COCSSCCO:

conformer,shape,energy above the lowest (kJ/mol)
1,C1-O2-C3-S4 68°; O2-C3-S4-S5 31°; C3-S4-S5-C6 84°; S4-S5-C6-C7 -60°; S5-C6-C7-O8 -55°; hydrogen bond O8-H···O2 2.08 Å,0.00
2,C1-O2-C3-S4 177°; O2-C3-S4-S5 -79°; C3-S4-S5-C6 101°; S4-S5-C6-C7 -79°; S5-C6-C7-O8 85°; hydrogen bond O8-H···O2 1.82 Å,3.86
3,C1-O2-C3-S4 -69°; O2-C3-S4-S5 97°; C3-S4-S5-C6 90°; S4-S5-C6-C7 67°; S5-C6-C7-O8 60°,4.26
4,C1-O2-C3-S4 180°; O2-C3-S4-S5 73°; C3-S4-S5-C6 -85°; S4-S5-C6-C7 -68°; S5-C6-C7-O8 -60°,5.36
5,C1-O2-C3-S4 70°; O2-C3-S4-S5 71°; C3-S4-S5-C6 -83°; S4-S5-C6-C7 -68°; S5-C6-C7-O8 176°,5.97

CC(C)(C)[C@@H](C#N)NC(=O)c1ccccc1:

conformer,shape,energy above the lowest (kJ/mol)
1,C1-C2-C5-C6 58°; C2-C5-N8-C9 108°; C5-N8-C9-O10 -4°; N8-C9-C11-C12 -158°,0.00
2,C1-C2-C5-C6 -62°; C2-C5-N8-C9 104°; C5-N8-C9-O10 -3°; N8-C9-C11-C12 -27°,0.07

Cc1ccc(/C=C/C=C/c2ccccc2)cc1:

conformer,shape,energy above the lowest (kJ/mol)
1,C4-C5-C6-C7 -179°; C6-C7-C8-C9 179°; C8-C9-C10-C11 180°,0.00
2,C4-C5-C6-C7 169°; C6-C7-C8-C9 -28°; C8-C9-C10-C11 167°,13.95
3,C4-C5-C6-C7 -166°; C6-C7-C8-C9 29°; C8-C9-C10-C11 13°,14.14

Cc1ccc(/C=C/C=C\c2ccccc2)cc1:

conformer,shape,energy above the lowest (kJ/mol)
1,C4-C5-C6-C7 179°; C6-C7-C8-C9 -175°; C8-C9-C10-C11 -142°,0.00
2,C4-C5-C6-C7 8°; C6-C7-C8-C9 -173°; C8-C9-C10-C11 -144°,0.14
3,C4-C5-C6-C7 174°; C6-C7-C8-C9 -175°; C8-C9-C10-C11 -142°,0.36
4,C4-C5-C6-C7 173°; C6-C7-C8-C9 -38°; C8-C9-C10-C11 143°,17.71
5,C4-C5-C6-C7 -173°; C6-C7-C8-C9 37°; C8-C9-C10-C11 39°,18.00

Cc1ccc(/C=C\C=C/c2ccccc2)cc1:

conformer,shape,energy above the lowest (kJ/mol)
1,C4-C5-C6-C7 -147°; C6-C7-C8-C9 -168°; C8-C9-C10-C11 34°,0.00
2,C4-C5-C6-C7 37°; C6-C7-C8-C9 -169°; C8-C9-C10-C11 36°,0.04
3,C4-C5-C6-C7 47°; C6-C7-C8-C9 50°; C8-C9-C10-C11 46°,12.52
4,C4-C5-C6-C7 47°; C6-C7-C8-C9 50°; C8-C9-C10-C11 47°,12.63
5,C4-C5-C6-C7 -146°; C6-C7-C8-C9 48°; C8-C9-C10-C11 36°,15.17